Conformers of NCC[C@@H](Br)C1CC1 (calculated, isolated molecules, atoms numbered as in the SMILES, hydrogens last, ±0.1 kcal/mol)

conformer: shape | ΔE (kcal/mol)
- 1: H9-N1-C2-C3 161°; N1-C2-C3-C4 52°; C2-C3-C4-Br5 57°; C3-C4-C6-C7 157° | 0.00
- 2: H9-N1-C2-C3 51°; N1-C2-C3-C4 56°; C2-C3-C4-Br5 59°; C3-C4-C6-C7 89° | 0.82
- 3: H9-N1-C2-C3 -176°; N1-C2-C3-C4 176°; C2-C3-C4-Br5 65°; C3-C4-C6-C7 157° | 1.13
- 4: H9-N1-C2-C3 56°; N1-C2-C3-C4 -177°; C2-C3-C4-Br5 174°; C3-C4-C6-C7 93° | 1.54
- 5: H9-N1-C2-C3 -176°; N1-C2-C3-C4 -178°; C2-C3-C4-Br5 174°; C3-C4-C6-C7 163° | 1.60